**Bonds broken and formed, calculated (isolated molecules, 298.15 K, bond dissociation enthalpies in kJ/mol, from a machine-learned potential, ±2 kJ/mol)**

O=CCNC(=O)OCC=O + O → O=CCNO + O=CCOC=O: ΔH 251.7 kJ/mol
  broken: N-C in O=CCNC(=O)OCC=O 435.6, O-H in O 496.4
  formed: N-O in O=CCNO 259.9, C-H in O=CCOC=O 420.4

O=CCNC(=O)OCCc1ccccc1 + S → SCc1ccccc1 + COC(=O)NCC=O: ΔH 31.1 kJ/mol
  broken: C-C in O=CCNC(=O)OCCc1ccccc1 326.4, S-H in S 380.5
  formed: C-S in SCc1ccccc1 260.7, C-H in COC(=O)NCC=O 415.1

O=CCNC(=O)OCO + F → O=CF + CNC(=O)OCO: ΔH -3.1 kJ/mol
  broken: C-C in O=CCNC(=O)OCO 325.4, F-H in F 570.3
  formed: C-F in O=CF 504.0, C-H in CNC(=O)OCO 394.8

O=CCOC(=O)NCCl + F → O=CCOC(=O)NCF + Cl: ΔH 12.5 kJ/mol
  broken: C-Cl in O=CCOC(=O)NCCl 330.8, F-H in F 570.3
  formed: C-F in O=CCOC(=O)NCF 457.5, Cl-H in Cl 431.1

O=CCOC(=O)NCF + S → O=CCS + O=C(O)NCF: ΔH -30.1 kJ/mol
  broken: C-O in O=CCOC(=O)NCF 335.5, S-H in S 380.5
  formed: C-S in O=CCS 280.8, O-H in O=C(O)NCF 465.3

O=CCOC(=O)NCO + ClCl → O=CCOC(=O)NC(O)Cl + Cl: ΔH -128.5 kJ/mol
  broken: C-H in O=CCOC(=O)NCO 406.2, Cl-Cl in ClCl 242.0
  formed: C-Cl in O=CCOC(=O)NC(O)Cl 345.6, H-Cl in Cl 431.1

O=CCOC(=O)NCS + BrBr → O=CBr + O=C(NCS)OCBr: ΔH -37.9 kJ/mol
  broken: C-C in O=CCOC(=O)NCS 339.1, Br-Br in BrBr 192.5
  formed: C-Br in O=CBr 283.1, C-Br in O=C(NCS)OCBr 286.4